Proton affinities (computed, gas phase, 298.15 K, ±0.03 eV)

CC(=O)NCCc1cccc(Cl)c1

ion formed: atom, proton affinity (eV)
CC(=[OH+])NCCc1cccc(Cl)c1: O, 9.434

CC(=O)NCCc1cccc(N(C)C)c1

CC(=O)NCCc1cccc([NH+](C)C)c1: N, 10.135
CC(=[OH+])NCCc1cccc(N(C)C)c1: O, 9.634

CC(=O)NCCc1cccc(S(C)(=O)=O)c1

CC(=[OH+])NCCc1cccc(S(C)(=O)=O)c1: O, 9.616

CC(=O)NCCc1cccc(S)c1

CC(=[OH+])NCCc1cccc(S)c1: O, 9.475

CC(=O)Nc1cccc(CCC(=O)O)c1

CC(=[OH+])Nc1cccc(CCC(=O)O)c1: O, 9.366

CC(=O)Nc1cccc(CCC(C)(C)C)c1

CC(=[OH+])Nc1cccc(CCC(C)(C)C)c1: O, 9.426

CC(=O)Nc1cccc(CCC(C)C)c1

CC(=[OH+])Nc1cccc(CCC(C)C)c1: O, 9.408

CC(=O)Nc1cccc(CCC2CC2)c1

CC(=[OH+])Nc1cccc(CCC2CC2)c1: O, 9.406

CC(=O)Nc1cccc(CCC=O)c1

CC(=[OH+])Nc1cccc(CCC=O)c1: O, 9.483

CC(=O)Nc1cccc(CCN(C)C)c1

CC(=O)Nc1cccc(CC[NH+](C)C)c1: N, 10.669
CC(=[OH+])Nc1cccc(CCN(C)C)c1: O, 9.480

CC(=O)Nc1cccc(CCS)c1

CC(=[OH+])Nc1cccc(CCS)c1: O, 9.350

CC(=O)OCCc1cccc(C#N)c1

CC(=[OH+])OCCc1cccc(C#N)c1: O, 8.628
CC(=O)OCCc1cccc(C#[NH+])c1: N, 8.565
CC(=O)[OH+]CCc1cccc(C#N)c1: O, 7.884